Computed vibrations (gas phase, harmonic)

**COC(C)OC, C4H10O2**

Frequencies (harmonic, cm-1): 92, 125, 167, 201, 253, 290, 312, 399, 541, 642, 831, 899, 1025, 1087, 1124, 1164, 1183, 1188, 1190, 1229, 1246, 1385, 1405, 1431, 1471, 1479, 1492, 1498, 1501, 1511, 1520, 1527, 3014, 3024, 3028, 3059, 3088, 3093, 3142, 3145, 3146, 3147
Zero-point energy: 89.1 kcal/mol
Entropy at 298.15 K (vibrations below 60 cm^-1 counted as 60): 354.6 J/(mol K)
Rotational constants (GHz): 4.534, 3.177, 2.255

**C(=C/c1nnc[nH]1)/c1conn1, C6H5N5O**

Frequencies (harmonic, cm-1): 48, 91, 143, 176, 200, 281, 323, 498, 619, 628, 629, 664, 686, 715, 728, 778, 802, 831, 843, 853, 974, 978, 999, 1027, 1054, 1067, 1146, 1151, 1200, 1249, 1273, 1346, 1366, 1429, 1442, 1445, 1506, 1547, 1610, 1710, 3177, 3199, 3278, 3293, 3519
Zero-point energy: 75.1 kcal/mol
Entropy at 298.15 K (vibrations below 60 cm^-1 counted as 60): 396.9 J/(mol K)
Rotational constants (GHz): 2.724, 0.543, 0.453

**C(=C\c1nnc[nH]1)/c1conn1, C6H5N5O**

Frequencies (harmonic, cm-1): 44, 72, 80, 123, 192, 287, 329, 388, 483, 534, 614, 623, 673, 696, 723, 733, 829, 832, 838, 871, 967, 970, 989, 1034, 1038, 1068, 1110, 1148, 1202, 1246, 1282, 1332, 1334, 1386, 1436, 1460, 1514, 1560, 1616, 1716, 3183, 3193, 3281, 3290, 3671
Zero-point energy: 74.3 kcal/mol
Entropy at 298.15 K (vibrations below 60 cm^-1 counted as 60): 411.2 J/(mol K)
Rotational constants (GHz): 4.535, 0.370, 0.342

**CO[P@](C)(=O)OCC1CCC1, C7H15O3P**

Frequencies (harmonic, cm-1): 10, 35, 71, 89, 108, 135, 163, 181, 193, 220, 276, 305, 310, 393, 466, 505, 543, 632, 757, 764, 778, 824, 854, 899, 911, 918, 934, 939, 976, 979, 1043, 1098, 1123, 1133, 1159, 1190, 1207, 1217, 1253, 1256, 1262, 1274, 1276, 1294, 1324, 1346, 1391, 1416, 1464, 1468, 1482, 1483, 1491, 1508, 1513, 1518, 1521, 3028, 3053, 3056, 3059, 3066, 3067, 3071, 3101, 3118, 3127, 3136, 3138, 3151, 3162, 3168
Zero-point energy: 139.2 kcal/mol
Entropy at 298.15 K (vibrations below 60 cm^-1 counted as 60): 479.7 J/(mol K)
Rotational constants (GHz): 1.695, 0.544, 0.496